Acidities, calculated (isolated molecules, 298.15 K, machine-learned potential, ±0.02 eV)

**C=CC(CF)CC(C=C)[N+](=O)[O-]**

ion formed: atom, deprotonation enthalpy (eV)
C=C[C-](CC(C=C)CF)[N+](=O)[O-]: C, 14.606

**C=CC(CN)CC(C=C)CC#N**

C=CC([CH-]C#N)CC(C=C)CN: C, 15.856
C=CC(C[NH-])CC(C=C)CC#N: N, 16.493

**C=CC(CN)CC(C=C)CF**

C=CC(C[NH-])CC(C=C)CF: N, 16.856

**C=CC(CN)CC(C=C)[N+](=O)[O-]**

C=C[C-](CC(C=C)CN)[N+](=O)[O-]: C, 14.664
C=CC(C[NH-])CC(C=C)[N+](=O)[O-]: N, 16.577

**C=CC(CN)CC(C=C)c1ccncc1**

C=CC(C[NH-])CC(C=C)c1ccncc1: N, 16.617

**C=CC(CO)CC(C=C)C1CO1**

C=CC(C[O-])CC(C=C)C1CO1: O, 15.938

**C=CC(CO)CC(C=C)CC(C)=O**

C=CC([CH-]C(C)=O)CC(C=C)CO: C, 15.094
C=CC(CO)CC(C=C)CC([CH2-])=O: C, 15.603
C=CC(C[O-])CC(C=C)CC(C)=O: O, 15.742